## Computed conformers of O=Cc1cscc1Br (gas phase, atoms numbered as in the SMILES, hydrogens last, machine-learned potential, ±0.4 kJ/mol)

conformer	shape	ΔE (kJ/mol)
1	O1-C2-C3-C4 0°	0.00
2	O1-C2-C3-C4 180°	6.74